Reaction enthalpies from bond strengths (calculated, isolated molecules, 298.15 K, bond dissociation enthalpies in kJ/mol, ±2 kJ/mol)

O=Cc1cccc(F)c1 + N -> Nc1cccc(F)c1 + C=O: ΔH 56 kJ/mol
  broken: C-C in O=Cc1cccc(F)c1 413, N-H in N 449
  formed: C-N in Nc1cccc(F)c1 438, C-H in C=O 368

NC(OCc1nc[nH]n1)OC(F)(F)F + [H][H] -> COC(N)OC(F)(F)F + c1nc[nH]n1: ΔH -23 kJ/mol
  broken: C-C in NC(OCc1nc[nH]n1)OC(F)(F)F 456, H-H in [H][H] 435
  formed: C-H in COC(N)OC(F)(F)F 416, C-H in c1nc[nH]n1 498

C[Si](C)(C)c1cccnc1-c1ccc(N)cc1 + CCl -> C + C[Si](C)(CCl)c1cccnc1-c1ccc(N)cc1: ΔH -9 kJ/mol
  broken: H-C in C[Si](C)(C)c1cccnc1-c1ccc(N)cc1 423, C-Cl in CCl 350
  formed: H-C in C 438, C-Cl in C[Si](C)(CCl)c1cccnc1-c1ccc(N)cc1 344